# Calculated bond dissociation enthalpy by substituent (gas phase, 298.15 K, machine-learned potential, ±2 kJ/mol)

substituent,molecule,product,bond dissociation enthalpy (kJ/mol)
aminomethyl,NCCCCCO,NCCC[CH]CO + [H],406
methylsulfonyl,CS(=O)(=O)CCCCO,CS(=O)(=O)CC[CH]CO + [H],412
benzyl,OCCCCCc1ccccc1,OC[CH]CCCc1ccccc1 + [H],412
dimethylamino,CN(C)CCCCO,CN(C)CC[CH]CO + [H],412
formyl,O=CCCCCO,O=CCC[CH]CO + [H],413
nitro,O=[N+]([O-])CCCCO,O=[N+]([O-])CC[CH]CO + [H],415
mercapto,OCCCCS,OC[CH]CCS + [H],415
H,CCCCO (1-butanol),CC[CH]CO + [H],416
tert-butyl,CC(C)(C)CCCCO,CC(C)(C)CC[CH]CO + [H],416
bromo,OCCCCBr,OC[CH]CCBr + [H],417
ethynyl,C#CCCCCO,C#CCC[CH]CO + [H],418
trifluoromethyl,OCCCCC(F)(F)F,OC[CH]CCC(F)(F)F + [H],419

substituent,molecule,product,bond dissociation enthalpy (kJ/mol)
aminomethyl,CCOC(=O)c1cccc(CN)c1,CCOC(=O)c1[c]ccc(CN)c1 + [H],476
formyl,CCOC(=O)c1cccc(C=O)c1,CCOC(=O)c1[c]ccc(C=O)c1 + [H],477
isopropyl,CCOC(=O)c1cccc(C(C)C)c1,CCOC(=O)c1[c]ccc(C(C)C)c1 + [H],477
carbamoyl,CCOC(=O)c1cccc(C(N)=O)c1,CCOC(=O)c1[c]ccc(C(N)=O)c1 + [H],477
vinyl,C=Cc1cccc(C(=O)OCC)c1,C=Cc1cc[c]c(C(=O)OCC)c1 + [H],477
carboxy,CCOC(=O)c1cccc(C(=O)O)c1,CCOC(=O)c1[c]ccc(C(=O)O)c1 + [H],477
ethynyl,C#Cc1cccc(C(=O)OCC)c1,C#Cc1cc[c]c(C(=O)OCC)c1 + [H],478
trifluoromethyl,CCOC(=O)c1cccc(C(F)(F)F)c1,CCOC(=O)c1[c]ccc(C(F)(F)F)c1 + [H],478
acetamido,CCOC(=O)c1cccc(NC(C)=O)c1,CCOC(=O)c1[c]ccc(NC(C)=O)c1 + [H],479
cyano,CCOC(=O)c1cccc(C#N)c1,CCOC(=O)c1[c]ccc(C#N)c1 + [H],479
methoxy,CCOC(=O)c1cccc(OC)c1,CCOC(=O)c1[c]ccc(OC)c1 + [H],480
fluoro,CCOC(=O)c1cccc(F)c1,CCOC(=O)c1[c]ccc(F)c1 + [H],480

substituent,molecule,product,bond dissociation enthalpy (kJ/mol)
isopropenyl,C=C(C)C(CO)C[Si](C)(C)C,C=C(C)[CH]CO + [CH2][Si](C)(C)C,318
dihydroxyboryl,C[Si](C)(C)CC(CO)B(O)O,[CH2][Si](C)(C)C + OC[CH]B(O)O,329
dimethylphosphino,CP(C)C(CO)C[Si](C)(C)C,CP(C)[CH]CO + [CH2][Si](C)(C)C,340
carboxymethyl,C[Si](C)(C)CC(CO)CC(=O)O,[CH2][Si](C)(C)C + O=C(O)C[CH]CO,357
methoxymethyl,COCC(CO)C[Si](C)(C)C,COC[CH]CO + [CH2][Si](C)(C)C,360
H,C[Si](C)(C)CCCO,[CH2][Si](C)(C)C + [CH2]CO,362
acetoxy,CC(=O)OC(CO)C[Si](C)(C)C,CC(=O)O[CH]CO + [CH2][Si](C)(C)C,370